# Heats of reaction, computed (gas phase, 298.15 K, ±1 kcal/mol)

| reaction | type | heat of reaction (kcal/mol) |
| --- | --- | --- |
| c1ccc(CCc2ccc3ccc4nc[nH]c4c3c2)cc1 + O[N+](=O)[O-] = O=[N+]([O-])c1ccc(CCc2ccc3ccc4nc[nH]c4c3c2)cc1 + O | nitration of the aromatic ring with nitric acid | -30.8 |
| c1ccc(CCc2ccc3ccc4nc[nH]c4c3c2)cc1 + ClCl = Clc1cc2nc[nH]c2c2cc(CCc3ccccc3)ccc12 + Cl | chlorination of the aromatic ring | -28.9 |
| c1ccc(CCc2ccc3ccc4nc[nH]c4c3c2)cc1 + ClCl = Clc1ccc(CCc2ccc3ccc4nc[nH]c4c3c2)cc1 + Cl | chlorination of the aromatic ring | -29.9 |
| c1ccc(CCc2ccc3ccc4nc[nH]c4c3c2)cc1 + O[N+](=O)[O-] = O=[N+]([O-])c1ccccc1CCc1ccc2ccc3nc[nH]c3c2c1 + O | nitration of the aromatic ring with nitric acid | -28.4 |
| c1ccc(CCc2ccc3ccccc3c2)cc1 + ClCl = Clc1ccccc1CCc1ccc2ccccc2c1 + Cl | chlorination of the aromatic ring | -30.4 |
| c1ccc(CCc2ccc3ccccc3c2)cc1 + O[N+](=O)[O-] = O=[N+]([O-])c1ccc(CCc2ccc3ccccc3c2)cc1 + O | nitration of the aromatic ring with nitric acid | -31.4 |
| c1ccc(CCc2ccc3ccccc3c2)cc1 + C = CCc1ccccc1 + Cc1ccc2ccccc2c1 | exchange of groups with methane | 4.0 |
| c1ccc(CCc2ccc3ccccc3c2)cc1 + ClCl = Clc1cccc2cc(CCc3ccccc3)ccc12 + Cl | chlorination of the aromatic ring | -29.5 |
| c1ccc(CCn2nc3cncnc3n2)nc1 + ClCl = Clc1ncnc2nn(CCc3ccccn3)nc12 + Cl | chlorination of the aromatic ring | -30.5 |
| c1ccc(CCn2nc3cncnc3n2)nc1 + ClCl = ClC(Cc1ccccn1)n1nc2cncnc2n1 + Cl | chlorination of a saturated carbon | -26.8 |
| c1ccc(CCn2nc3cncnc3n2)nc1 + ClCl = ClC(Cn1nc2cncnc2n1)c1ccccn1 + Cl | chlorination of a saturated carbon | -26.6 |
| c1ccc(CNC2Cc3ccnnc3CS2)cc1 + O[N+](=O)[O-] = O=[N+]([O-])c1cnnc2c1CC(NCc1ccccc1)SC2 + O | nitration of the aromatic ring with nitric acid | -26.0 |
| c1ccc(CNC2Cc3ccnnc3CS2)cc1 + ClCl = ClC1c2ccnnc2CSC1NCc1ccccc1 + Cl | chlorination of a saturated carbon | -27.0 |
| c1ccc(CNC2Cc3ccnnc3CS2)cc1 + ClCl = Clc1cccc(CNC2Cc3ccnnc3CS2)c1 + Cl | chlorination of the aromatic ring | -28.8 |
| c1ccc(CNC2Cc3ccnnc3CS2)cc1 + C = CNC1Cc2ccnnc2CS1 + Cc1ccccc1 | exchange of groups with methane | 4.8 |
| c1ccc(CNc2cccnc2)cc1 + ClCl = ClC(Nc1cccnc1)c1ccccc1 + Cl | chlorination of a saturated carbon | -32.3 |
| c1ccc(CNc2cccnc2)cc1 + ClCl = Clc1ccc(NCc2ccccc2)cn1 + Cl | chlorination of the aromatic ring | -30.5 |
| c1ccc(CNc2cccnc2)cc1 + O[N+](=O)[O-] = O=[N+]([O-])c1ccc(NCc2ccccc2)cn1 + O | nitration of the aromatic ring with nitric acid | -30.8 |
| c1ccc(CNc2cccnc2)cc1 + O[N+](=O)[O-] = O=[N+]([O-])c1ccncc1NCc1ccccc1 + O | nitration of the aromatic ring with nitric acid | -30.6 |
| c1ccc(CNc2cncnc2)cc1 + ClCl = ClC(Nc1cncnc1)c1ccccc1 + Cl | chlorination of a saturated carbon | -31.9 |
| c1ccc(CNc2cncnc2)cc1 + ClCl = Clc1ccc(CNc2cncnc2)cc1 + Cl | chlorination of the aromatic ring | -29.2 |
| c1ccc(CNc2cncnc2)cc1 + ClCl = Clc1ncc(NCc2ccccc2)cn1 + Cl | chlorination of the aromatic ring | -29.5 |
| c1ccc(CNc2cncnc2)cc1 + O[N+](=O)[O-] = O=[N+]([O-])c1ccccc1CNc1cncnc1 + O | nitration of the aromatic ring with nitric acid | -28.7 |
| c1ccc(COC2CCC3CSCCC3C2)nc1 + ClCl = ClC1CSCC2CCC(OCc3ccccn3)CC12 + Cl | chlorination of a saturated carbon | -29.5 |
| c1ccc(COC2CCC3CSCCC3C2)nc1 + ClCl = Clc1cccc(COC2CCC3CSCCC3C2)n1 + Cl | chlorination of the aromatic ring | -24.4 |
| c1ccc(COC2CCC3CSCCC3C2)nc1 + ClCl = ClC1CC2CSCCC2CC1OCc1ccccn1 + Cl | chlorination of a saturated carbon | -30.3 |